Electron affinities of radicals (calculated, gas phase, 298.15 K, ±2 kJ/mol)

radical: anion | electron affinity (kJ/mol)
CC(=O)Oc1ccnc(C[O])c1: CC(=O)Oc1ccnc(C[O-])c1 | 227
O=C(O)[CH]NS(=O)(=O)CC(=O)O: O=C(O)[CH-]NS(=O)(=O)CC(=O)O | 229
[CH2]S(=O)(=O)c1nccc(O)n1: [CH2-]S(=O)(=O)c1nccc(O)n1 | 232
[CH2]C(=O)Oc1ccnc(CO)c1: [CH2-]C(=O)Oc1ccnc(CO)c1 | 254
O=C(O)[CH]S(=O)(=O)NCC(=O)O: O=C(O)[CH-]S(=O)(=O)NCC(=O)O | 351
O=C(O)C[N]S(=O)(=O)CC(=O)O: O=C(O)C[N-]S(=O)(=O)CC(=O)O | 381
CS(=O)(=O)c1nccc([O])n1: CS(=O)(=O)c1nccc([O-])n1 | 402
[O]C(=O)CS(=O)(=O)NCC(=O)O: O=C([O-])CS(=O)(=O)NCC(=O)O | 459
[O]C(=O)CNS(=O)(=O)CC(=O)O: O=C([O-])CNS(=O)(=O)CC(=O)O | 462